## Enthalpies of isomers, computed (gas phase, 298.15 K)

### C9H16N2O2 (±1 kJ/mol)

isomer: relative enthalpy (kJ/mol)
CC(=O)N[C@H]1CCC(=O)[C@@H](CN)C1: 0
CC(=O)N[C@H]1CCC(=O)[C@H](CN)C1: 3

### C15H18O (±1.1 kJ/mol)

O=C(/C=C/CCc1ccccc1)CC1CC1: 0
O=C(/C=C\CCc1ccccc1)CC1CC1: 6

### C8H8 (±1.5 kJ/mol)

C#C[C@H]1C=C(C=C)C1: 0
C#C/C=C/CC#CC: 15
C#C/C=C\CCC#C: 28
C#CCC#CCC=C: 46
C#C[C@H]1CC[C@@H]1C#C: 52
C#CC=C=CC1CC1: 59

### C12H23N (±1 kJ/mol)

CC(C)(C)[C@H]1CCC[C@@H](C2CC2)N1: 0
CC(C)(C)[C@H]1CCC[C@H](C2CC2)N1: 10

### C16H22N2O2 (±1.3 kJ/mol)

COC(=O)[C@H]1CC[C@@H]2CCCc3cnncc3[C@H]2CC1: 0
COC(=O)[C@H]1CC[C@@H]2CCCc3cnncc3[C@@H]2CC1: 0
COC(=O)[C@H]1CC[C@H]2CCCc3cnncc3[C@@H]2CC1: 0
COC(=O)[C@H]1CC[C@H]2CCCc3cnncc3[C@H]2CC1: 5

### C15H24ClNO6S (±1.4 kJ/mol)

C=CCOC(=O)[C@]1(Cl)CC[C@]2(N(CCCO)COC)SCO[C@@H]2O1: 0
C=CCOC(=O)[C@]1(Cl)CC[C@@]2(N(CCCO)COC)SCO[C@H]2O1: 5
C=CCOC(=O)[C@]1(Cl)CC[C@@]2(N(CCCO)COC)SCO[C@@H]2O1: 29
C=CCOC(=O)[C@]1(Cl)CC[C@]2(N(CCCO)COC)SCO[C@H]2O1: 44

### C10H20O2Si (±2 kJ/mol)

C=C[C@H](CC)OC(=O)C[Si](C)(C)C: 0
C[Si](C)(C)[C@H](O)CC(=O)CC1CC1: 103
CC#CC(C[Si](C)(C)C)(OC)OC: 228
CC#CCC(OC)(OC)[Si](C)(C)C: 251

### C6H9B (±1.4 kJ/mol)

C#CBCCC=C: 0
C=CBCC#CC: 2
C#CCBC(=C)C: 8
C#CCBCC=C: 20